Calculated conformers (gas phase, atoms numbered as in the SMILES, hydrogens last, ±0.1 kcal/mol)

c1nnc2c(n1)[C@H](SCc1conn1)CC2

conformer	shape	ΔE (kcal/mol)
1	C5-C7-S8-C9 64°; C7-S8-C9-C10 60°; S8-C9-C10-C11 -100°	0.00
2	C5-C7-S8-C9 70°; C7-S8-C9-C10 80°; S8-C9-C10-C11 111°	1.66
3	C5-C7-S8-C9 68°; C7-S8-C9-C10 47°; S8-C9-C10-C11 -108°	2.05
4	C5-C7-S8-C9 54°; C7-S8-C9-C10 -92°; S8-C9-C10-C11 -12°	2.28
5	C5-C7-S8-C9 -35°; C7-S8-C9-C10 -54°; S8-C9-C10-C11 111°	3.22

c1nnc2c(n1)[C@H]1[C@@H](CCC[C@H]1O[C@H]1CC[C@@H]3CCCC[C@@H]3C1)N2

conformer	shape	ΔE (kcal/mol)
1	C11-C12-O13-C14 -130°; C12-O13-C14-C15 80°; C5 on C7 equatorial; N24 on C8 equatorial; O13 on C12 axial; O13 on C14 axial; C18 on C17 axial; C21 on C22 equatorial; C16 on C17 equatorial; C23 on C22 axial	0.00
2	C11-C12-O13-C14 -175°; C12-O13-C14-C15 61°; C5 on C7 equatorial; N24 on C8 equatorial; O13 on C12 axial; O13 on C14 axial; C18 on C17 axial; C21 on C22 equatorial; C16 on C17 equatorial; C23 on C22 axial	0.75
3	C11-C12-O13-C14 -174°; C12-O13-C14-C15 58°; C5 on C7 equatorial; N24 on C8 equatorial; O13 on C12 axial; O13 on C14 axial; C18 on C17 axial; C21 on C22 equatorial; C16 on C17 equatorial; C23 on C22 axial	0.76

c1nnc2c(n1)[C@H]1CCCC[C@H]1CC2

conformer	shape	ΔE (kcal/mol)
1	C5 on C7 equatorial; C13 on C12 axial	0.00
2	differs in other angles	4.31
3	differs in other angles	5.17

c1nnc2c(n1)[C@H]1CCCC[C@@H]1CC2

conformer	shape	ΔE (kcal/mol)
1	C5 on C7 equatorial; C13 on C12 equatorial	0.00
2	differs in other angles	5.64